## Conformers, calculated (isolated molecules, atoms numbered as in the SMILES, hydrogens last, machine-learned potential, ±0.1 kcal/mol)

### CO[C@H]1CN(C#COC(=O)c2nnn[nH]2)N[C@@]1(N)/C(Br)=C(/O)F

conformer	shape	relative energy (kcal/mol)
1	C1-O2-C3-C4 86°; C7-O8-C9-O10 0°; O8-C9-C11-N12 0°; N16-C17-N18-H32 75°; N16-C17-C19-Br20 -42°	0.00
2	C1-O2-C3-C4 85°; C7-O8-C9-O10 0°; O8-C9-C11-N12 1°; N16-C17-N18-H32 -53°; N16-C17-C19-Br20 169°	0.35
3	C1-O2-C3-C4 85°; C7-O8-C9-O10 -1°; O8-C9-C11-N12 179°; N16-C17-N18-H32 -52°; N16-C17-C19-Br20 171°	1.58
4	C1-O2-C3-C4 85°; C7-O8-C9-O10 0°; O8-C9-C11-N12 1°; N16-C17-N18-H32 -36°; N16-C17-C19-Br20 -40°	1.89
5	C1-O2-C3-C4 80°; C7-O8-C9-O10 -2°; O8-C9-C11-N12 -3°; N16-C17-N18-H32 -179°; N16-C17-C19-Br20 5°	3.39

### CO[C@H]1CN(C(=O)Nc2ccccc2)[C@H]2CCCC[C@@]2(F)[C@@H]1NN

conformer	shape	relative energy (kcal/mol)
1	C1-O2-C3-C4 80°; C4-N5-C6-O7 154°; N5-C6-N8-C9 -48°; C6-N8-C9-C10 161°; C20-C22-N23-N24 95°; N5 on C15 equatorial; F21 on C20 equatorial; C22 on C20 axial; hydrogen bond N23-H···O2 2.25 Å	0.00
2	C1-O2-C3-C4 74°; C4-N5-C6-O7 -9°; N5-C6-N8-C9 -179°; C6-N8-C9-C10 -23°; C20-C22-N23-N24 149°; N5 on C15 equatorial; F21 on C20 equatorial; C22 on C20 axial	0.84
3	C1-O2-C3-C4 76°; C4-N5-C6-O7 -1°; N5-C6-N8-C9 179°; C6-N8-C9-C10 -161°; C20-C22-N23-N24 96°; N5 on C15 equatorial; F21 on C20 equatorial; C22 on C20 axial; hydrogen bond N23-H···O2 2.25 Å	1.05
4	C1-O2-C3-C4 73°; C4-N5-C6-O7 0°; N5-C6-N8-C9 48°; C6-N8-C9-C10 2°; C20-C22-N23-N24 149°; N5 on C15 equatorial; F21 on C20 equatorial; C22 on C20 axial	1.29
5	C1-O2-C3-C4 61°; C4-N5-C6-O7 4°; N5-C6-N8-C9 -179°; C6-N8-C9-C10 -13°; C20-C22-N23-N24 173°; N5 on C15 equatorial; F21 on C20 equatorial; C22 on C20 axial	3.55

### CO[C@H]1CN(C(F)F)[C@H]2CNCC[C@]12O

conformer	shape	relative energy (kcal/mol)
1	C1-O2-C3-C4 69°; C4-N5-C6-F7 61°; C13-C14-O15-H31 -90°; N5 on C9 equatorial; O15 on C14 axial; C3 on C14 equatorial; hydrogen bond O15-H···O2 2.13 Å	0.00
2	C1-O2-C3-C4 69°; C4-N5-C6-F7 59°; C13-C14-O15-H31 -90°; N5 on C9 equatorial; O15 on C14 axial; C3 on C14 equatorial; hydrogen bond O15-H···O2 2.13 Å	0.35
3	C1-O2-C3-C4 177°; C4-N5-C6-F7 60°; C13-C14-O15-H31 173°; N5 on C9 equatorial; O15 on C14 axial; C3 on C14 equatorial	0.59
4	C1-O2-C3-C4 177°; C4-N5-C6-F7 -73°; C13-C14-O15-H31 173°; N5 on C9 equatorial; O15 on C14 axial; C3 on C14 equatorial	1.15
5	C1-O2-C3-C4 73°; C4-N5-C6-F7 -73°; C13-C14-O15-H31 161°; N5 on C9 equatorial; O15 on C14 axial; C3 on C14 equatorial; hydrogen bond O15-H···N5 2.25 Å	2.67

### CO[C@H]1CN(/C=C/c2cnon2)[C@H](NC2CCCC2)S1

conformer	shape	relative energy (kcal/mol)
1	C1-O2-C3-C4 172°; C4-N5-C6-C7 -11°; C6-C7-C8-C9 3°; N5-C13-N14-C15 161°; C13-N14-C15-C16 68°	0.00
2	C1-O2-C3-C4 177°; C4-N5-C6-C7 -14°; C6-C7-C8-C9 177°; N5-C13-N14-C15 63°; C13-N14-C15-C16 69°	0.65
3	C1-O2-C3-C4 175°; C4-N5-C6-C7 4°; C6-C7-C8-C9 -177°; N5-C13-N14-C15 -48°; C13-N14-C15-C16 -108°	1.09
4	C1-O2-C3-C4 -58°; C4-N5-C6-C7 -7°; C6-C7-C8-C9 179°; N5-C13-N14-C15 63°; C13-N14-C15-C16 69°	1.27
5	C1-O2-C3-C4 -55°; C4-N5-C6-C7 2°; C6-C7-C8-C9 -3°; N5-C13-N14-C15 81°; C13-N14-C15-C16 62°	2.45

### CO[C@H]1CN(/C=C\c2cnon2)[C@H](NC2CCCC2)S1

conformer	shape	relative energy (kcal/mol)
1	C1-O2-C3-C4 174°; C4-N5-C6-C7 -151°; C6-C7-C8-C9 16°; N5-C13-N14-C15 159°; C13-N14-C15-C16 169°	0.00
2	C1-O2-C3-C4 172°; C4-N5-C6-C7 73°; C6-C7-C8-C9 14°; N5-C13-N14-C15 58°; C13-N14-C15-C16 179°	1.03
3	C1-O2-C3-C4 174°; C4-N5-C6-C7 1°; C6-C7-C8-C9 -144°; N5-C13-N14-C15 172°; C13-N14-C15-C16 170°	1.81
4	C1-O2-C3-C4 173°; C4-N5-C6-C7 2°; C6-C7-C8-C9 -144°; N5-C13-N14-C15 159°; C13-N14-C15-C16 65°	1.85
5	C1-O2-C3-C4 -59°; C4-N5-C6-C7 -67°; C6-C7-C8-C9 -16°; N5-C13-N14-C15 179°; C13-N14-C15-C16 176°	2.69

### CO[C@H]1CN(CCCc2nnco2)C[C@H]1O

conformer	shape	relative energy (kcal/mol)
1	C1-O2-C3-C4 78°; C4-N5-C6-C7 73°; N5-C6-C7-C8 60°; C6-C7-C8-C9 -78°; C7-C8-C9-N10 -50°; hydrogen bond O16-H···O2 1.86 Å	0.00
2	C1-O2-C3-C4 75°; C4-N5-C6-C7 161°; N5-C6-C7-C8 -73°; C6-C7-C8-C9 56°; C7-C8-C9-N10 -119°; hydrogen bond O16-H···O2 2.04 Å	0.22
3	C1-O2-C3-C4 167°; C4-N5-C6-C7 -166°; N5-C6-C7-C8 65°; C6-C7-C8-C9 -63°; C7-C8-C9-N10 -66°; hydrogen bond O16-H···O2 2.08 Å	0.73
4	C1-O2-C3-C4 165°; C4-N5-C6-C7 67°; N5-C6-C7-C8 57°; C6-C7-C8-C9 -179°; C7-C8-C9-N10 0°	1.72
5	C1-O2-C3-C4 69°; C4-N5-C6-C7 -170°; N5-C6-C7-C8 61°; C6-C7-C8-C9 -177°; C7-C8-C9-N10 -109°; hydrogen bond O16-H···O2 2.11 Å	2.18